# Electron affinities of radicals (calculated, isolated molecules, 298.15 K, ±0.5 kcal/mol)

radical	anion	electron affinity (kcal/mol)
COC(=O)[C](O)C(N)=O	COC(=O)[C-](O)C(N)=O	45.8
COC(=O)C([O])C(N)=O	COC(=O)C([O-])C(N)=O	69.2
COC(=O)C(O)C([NH])=O	COC(=O)C(O)C([NH-])=O	81.8